## Calculated reaction enthalpies from bond strengths (isolated molecules, 298.15 K, bond dissociation enthalpies in kcal/mol, machine-learned potential, ±0.5 kcal/mol)

CCCNC(=O)C(N)C1CC1 + CCl (chloromethane) → CNC(=O)C(N)C1CC1 + CCCCl; broken N-C in CCCNC(=O)C(N)C1CC1 98.8, C-Cl in CCl (chloromethane) 83.6; formed N-C in CNC(=O)C(N)C1CC1 97.0, C-Cl in CCCCl 85.1; ΔH 182.4 - 182.1 = 0.3 kcal/mol

C=CC1CC(C(C)(C)C)C(=O)O1 + F (hydrogen fluoride) → C=CF + CC(C)(C)C1CCOC1=O; broken C-C in C=CC1CC(C(C)(C)C)C(=O)O1 99.4, F-H in F (hydrogen fluoride) 136.3; formed C-F in C=CF 124.1, C-H in CC(C)(C)C1CCOC1=O 97.1; ΔH 235.7 - 221.2 = 14.5 kcal/mol

O=C(O)CC(=O)NCBr + CCl (chloromethane) → C (methane) + O=C(O)CC(=O)NC(Cl)Br; broken H-C in O=C(O)CC(=O)NCBr 95.9, C-Cl in CCl (chloromethane) 83.6; formed H-C in C (methane) 104.7, C-Cl in O=C(O)CC(=O)NC(Cl)Br 75.5; ΔH 179.5 - 180.2 = -0.7 kcal/mol

CC(=O)NC=C=CCl + C (methane) → CCl (chloromethane) + C=C=CNC(C)=O; broken Cl-C in CC(=O)NC=C=CCl 65.6, C-H in C (methane) 104.7; formed Cl-C in CCl (chloromethane) 83.6, C-H in C=C=CNC(C)=O 85.7; ΔH 170.3 - 169.3 = 1.0 kcal/mol